Calculated positions (Å), relaxed molecules. Atoms in no particular order

Positions:
H1 -1.366 -1.858 1.133
C2 -1.232 -1.282 0.226
H3 0.410 1.424 -0.981
O4 1.659 0.432 3.730
N5 3.347 0.238 -0.066
H6 0.342 -0.546 2.105
O7 2.602 2.335 2.993
H8 -0.772 0.758 -3.001
C9 -0.240 0.560 -0.938
C10 -1.744 -0.933 -2.111
H11 -2.680 -2.266 -3.317
N12 0.211 0.213 1.453
H13 2.951 2.341 3.894
C14 -0.911 0.180 -2.096
C15 -0.395 -0.165 0.240
H16 1.063 2.080 1.079
C17 2.474 0.624 0.586
C18 1.343 1.087 1.433
C19 1.867 1.227 2.859
H20 -2.026 -0.977 -4.117
H21 -2.542 -2.527 -0.913
C22 -1.896 -1.659 -0.928
N23 -2.463 -1.285 -3.263

Bonds of each atom but hydrogen, with their lengths:
C2: H1 1.083, C15 1.396, C22 1.384
O4: C19 1.197
N5: C17 1.156
O7: H13 0.966, C19 1.336
C9: H3 1.082, C14 1.391, C15 1.392
C10: C14 1.390, C22 1.396, N23 1.403
N12: H6 1.009, C15 1.408, C18 1.430
C14: H8 1.083, C9 1.391, C10 1.390
C15: C2 1.396, C9 1.392, N12 1.408
C17: N5 1.156, C18 1.487
C18: N12 1.430, H16 1.091, C17 1.487, C19 1.526
C19: O4 1.197, O7 1.336, C18 1.526
C22: C2 1.384, C10 1.396, H21 1.082
N23: C10 1.403, H11 1.006, H20 1.008

Double bond: O4=C19
Triple bond: N5#C17
Aromatic bonds: C2:C15, C2:C22, C9:C14, C9:C15, C10:C14, C10:C22

C18 [C@@H]: H16, N12, C19 clockwise seen from C17

SMILES: N#C[C@@H](Nc1ccc(N)cc1)C(=O)O

Atoms in the order of the SMILES: N5, C17, C18, N12, C15, C9, C14, C10, N23, C22, C2, C19, O4, O7

---

Positions:
H1 -0.624 0.725 -2.458
H2 2.561 -3.394 1.807
H3 -2.257 0.243 -2.016
C4 -3.561 2.120 0.103
H5 3.256 -0.680 0.564
H6 1.951 -2.487 -1.057
H7 -1.403 -0.900 0.009
C8 1.615 -2.697 -0.040
H9 -0.578 -1.517 -1.414
F10 -3.508 3.460 0.038
F11 -4.335 1.793 1.125
C12 1.195 -1.392 0.674
H13 1.437 1.303 1.115
H14 -0.195 0.800 1.525
H15 -0.245 3.050 0.483
H16 1.352 -0.042 -0.958
C17 -0.699 -0.633 -0.786
C18 -0.092 2.164 -0.134
H19 2.770 -0.944 2.250
H20 0.610 2.434 -0.927
C21 2.635 -1.286 1.226
O22 -2.365 1.565 0.280
C23 0.636 -0.253 -0.150
H24 -1.767 2.606 -1.412
C25 0.476 1.012 0.688
C26 2.810 -2.792 0.934
H27 3.766 -3.125 0.537
C28 -1.281 0.510 -1.611
C29 -1.403 1.785 -0.795
F30 -4.166 1.718 -1.025
H31 0.908 -3.523 -0.063
H32 0.503 -1.623 1.490

Bonds of each atom but hydrogen, with their lengths:
C4: F10 1.343, F11 1.323, O22 1.330, F30 1.342
C8: H6 1.091, C12 1.546, C26 1.545, H31 1.087
F10: C4 1.343
F11: C4 1.323
C12: C8 1.546, C21 1.546, C23 1.513, H32 1.095
C17: H7 1.095, H9 1.091, C23 1.527, C28 1.525
C18: H15 1.090, H20 1.093, C25 1.525, C29 1.516
C21: H5 1.091, C12 1.546, H19 1.088, C26 1.544
O22: C4 1.330, C29 1.459
C23: C12 1.513, H16 1.100, C17 1.527, C25 1.526
C25: H13 1.091, H14 1.094, C18 1.525, C23 1.526
C26: H2 1.089, C8 1.545, C21 1.544, H27 1.087
C28: H1 1.093, H3 1.090, C17 1.525, C29 1.519
C29: C18 1.516, O22 1.459, H24 1.090, C28 1.519
F30: C4 1.342

C23 [C@@H]: H16, C12, C17 clockwise seen from C25

SMILES: FC(F)(F)O[C@H]1CC[C@@H](C2CCC2)CC1

Atoms in the order of the SMILES: F30, C4, F10, F11, O22, C29, C18, C25, C23, C12, C8, C26, C21, C17, C28